## Bond dissociation enthalpy by substituent, calculated (gas phase, 298.15 K, machine-learned potential, ±2 kJ/mol)

{"substituent": "cyclopropyl", "molecule": "O=C(CCCC1CC1)OO", "product": "O=C([CH]CCC1CC1)OO + [H]", "bond_dissociation_enthalpy_kj_per_mol": 393}
{"substituent": "hydroxymethyl", "molecule": "O=C(CCCCO)OO", "product": "O=C([CH]CCCO)OO + [H]", "bond_dissociation_enthalpy_kj_per_mol": 395}
{"substituent": "H", "molecule": "CCCC(=O)OO", "product": "CC[CH]C(=O)OO + [H]", "bond_dissociation_enthalpy_kj_per_mol": 395}
{"substituent": "vinyl", "molecule": "C=CCCCC(=O)OO", "product": "C=CCC[CH]C(=O)OO + [H]", "bond_dissociation_enthalpy_kj_per_mol": 396}
{"substituent": "fluoro", "molecule": "O=C(CCCF)OO", "product": "O=C([CH]CCF)OO + [H]", "bond_dissociation_enthalpy_kj_per_mol": 397}

{"substituent": "tert-butyl", "molecule": "CC(=O)Nc1cccnc1C(C)(C)C", "product": "CC(=O)Nc1c[c]cnc1C(C)(C)C + [H]", "bond_dissociation_enthalpy_kj_per_mol": 473}
{"substituent": "methyl", "molecule": "CC(=O)Nc1cccnc1C", "product": "CC(=O)Nc1c[c]cnc1C + [H]", "bond_dissociation_enthalpy_kj_per_mol": 474}
{"substituent": "ethynyl", "molecule": "C#Cc1ncccc1NC(C)=O", "product": "C#Cc1nc[c]cc1NC(C)=O + [H]", "bond_dissociation_enthalpy_kj_per_mol": 474}
{"substituent": "acetoxy", "molecule": "CC(=O)Nc1cccnc1OC(C)=O", "product": "CC(=O)Nc1c[c]cnc1OC(C)=O + [H]", "bond_dissociation_enthalpy_kj_per_mol": 477}
{"substituent": "acetamido", "molecule": "CC(=O)Nc1cccnc1NC(C)=O", "product": "CC(=O)Nc1c[c]cnc1NC(C)=O + [H]", "bond_dissociation_enthalpy_kj_per_mol": 477}

{"substituent": "silyl", "molecule": "CC#CCOC[SiH3]", "product": "[CH2]C#CC + [O]C[SiH3]", "bond_dissociation_enthalpy_kj_per_mol": 273}
{"substituent": "tert-butyl", "molecule": "CC#CCOCC(C)(C)C", "product": "[CH2]C#CC + CC(C)(C)C[O]", "bond_dissociation_enthalpy_kj_per_mol": 300}
{"substituent": "acetyl", "molecule": "CC#CCOCC(C)=O", "product": "[CH2]C#CC + CC(=O)C[O]", "bond_dissociation_enthalpy_kj_per_mol": 300}
{"substituent": "H", "molecule": "CC#CCOC", "product": "[CH2]C#CC + C[O]", "bond_dissociation_enthalpy_kj_per_mol": 301}
{"substituent": "bromo", "molecule": "CC#CCOCBr", "product": "[CH2]C#CC + [O]CBr", "bond_dissociation_enthalpy_kj_per_mol": 306}